Electron affinities of radicals, computed (gas phase, 298.15 K, machine-learned potential, ±1.8 kJ/mol)

{"radical": "C1CCNC[N]C1", "anion": "C1CCNC[N-]C1", "electron_affinity_kj_per_mol": 88.8}